Conformers (calculated, gas phase, atoms numbered as in the SMILES, hydrogens last, from a machine-learned potential, ±0.4 kJ/mol)

**NC[C@H]1C[C@@H]1[SiH3]**

conformer: shape | relative energy (kJ/mol)
1: H7-N1-C2-C3 -63°; N1-C2-C3-C4 -150° | 0.00
2: H7-N1-C2-C3 62°; N1-C2-C3-C4 -154° | 0.05
3: H7-N1-C2-C3 -54°; N1-C2-C3-C4 83° | 0.27
4: H7-N1-C2-C3 -63°; N1-C2-C3-C4 86° | 0.58
5: H7-N1-C2-C3 -59°; N1-C2-C3-C4 -147° | 3.95

17
NC[C@H]1C[C@@H]1[SiH3] conformer 1, 0.00 kJ/mol
N 0.5203 2.4409 -0.6139
C 0.4312 1.6604 0.6160
C 0.5253 0.1662 0.4434
C -0.1775 -0.7349 1.4034
C -0.7092 -0.5852 -0.0116
Si -0.5407 -1.9941 -1.1919
H 1.4249 2.3044 -1.0463
H -0.1650 2.1061 -1.2799
H -0.5201 1.8959 1.0989
H 1.2173 2.0064 1.2888
H 1.4732 -0.1896 0.0545
H 0.2932 -1.6693 1.6741
H -0.7489 -0.2704 2.1946
H -1.5997 0.0292 -0.0931
H 0.7315 -2.6844 -0.8885
H -1.6515 -2.9582 -1.0562
H -0.5043 -1.5231 -2.5924

17
NC[C@H]1C[C@@H]1[SiH3] conformer 2, 0.05 kJ/mol
N 1.5271 -0.9181 1.6932
C 1.7079 -0.1512 0.4629
C 0.4338 0.5598 0.1148
C 0.1418 0.9082 -1.3053
C -0.6392 -0.2081 -0.6345
Si -2.4138 0.0594 -0.2021
H 0.8165 -1.6250 1.5536
H 2.3795 -1.4015 1.9417
H 2.5007 0.5782 0.6368
H 2.0106 -0.7614 -0.3985
H 0.0869 1.2532 0.8707
H -0.3718 1.8369 -1.5084
H 0.8676 0.6198 -2.0518
H -0.3435 -1.2063 -0.9402
H -2.5676 1.4721 0.2057
H -3.3032 -0.2029 -1.3527
H -2.8334 -0.8131 0.9141

17
NC[C@H]1C[C@@H]1[SiH3] conformer 3, 0.27 kJ/mol
N 1.9410 1.4706 -1.4733
C 1.4824 0.8921 -0.2145
C 0.0677 0.3714 -0.2190
C -0.1988 -0.9964 -0.7578
C -0.3091 -0.7406 0.7352
Si -1.9724 -0.7633 1.5355
H 1.8083 0.8044 -2.2236
H 1.3812 2.2800 -1.7086
H 1.5977 1.6488 0.5626
H 2.1548 0.0714 0.0461
H -0.6930 1.1192 -0.4156
H -1.1097 -1.1652 -1.3145
H 0.6511 -1.5740 -1.0943
H 0.5214 -1.1255 1.3166
H -2.9419 -0.1652 0.5925
H -2.3994 -2.1440 1.8423
H -1.9812 0.0164 2.7904

17
NC[C@H]1C[C@@H]1[SiH3] conformer 4, 0.58 kJ/mol
N 0.1173 -2.1471 -1.7104
C -0.6482 -1.0184 -1.1880
C 0.0439 -0.4452 0.0140
C 1.1126 0.5807 -0.1909
C -0.2241 0.9907 0.4021
Si -0.3110 1.4575 2.1861
H 1.0276 -1.8310 -2.0186
H -0.3433 -2.5512 -2.5143
H -1.6358 -1.3855 -0.9052
H -0.8002 -0.2100 -1.9159
H 0.2050 -1.1525 0.8179
H 1.9756 0.5643 0.4593
H 1.3138 0.8955 -1.2056
H -0.8716 1.5266 -0.2826
H 0.6526 0.6114 2.9221
H 0.0486 2.8761 2.3893
H -1.6627 1.2381 2.7407

**CC(=O)c1cccc(Cc2ccccc2)c1**

1: C1-C2-C4-C5 -177°; C7-C8-C9-C10 138°; C8-C9-C10-C11 -65° | 0.00
2: C1-C2-C4-C5 -1°; C7-C8-C9-C10 -64°; C8-C9-C10-C11 -63° | 0.47
3: C1-C2-C4-C5 2°; C7-C8-C9-C10 48°; C8-C9-C10-C11 -118° | 0.50
4: C1-C2-C4-C5 -1°; C7-C8-C9-C10 33°; C8-C9-C10-C11 -111° | 0.96
5: C1-C2-C4-C5 -179°; C7-C8-C9-C10 -56°; C8-C9-C10-C11 -58° | 1.59

**CC(=O)Oc1ccccc1CO**

1: C1-C2-O4-C5 178°; C2-O4-C5-C6 -113°; C9-C10-C11-O12 76°; C10-C11-O12-H22 58°; hydrogen bond O12-H···O3 2.05 Å | 0.00
2: C1-C2-O4-C5 -179°; C2-O4-C5-C6 -106°; C9-C10-C11-O12 -15°; C10-C11-O12-H22 171° | 12.47
3: C1-C2-O4-C5 -179°; C2-O4-C5-C6 -104°; C9-C10-C11-O12 -12°; C10-C11-O12-H22 173° | 12.72